A distorted molecule, calculated forces (eV/Å, ±0.009) and positions (Å). Atoms in the order of the SMILES, hydrogens last

**FCc1ccc(-c2ccc(F)cc2)cc1**

Energy above the relaxed shape: 0.158 eV

atom  Fx (eV/Å)  Fy (eV/Å)  Fz (eV/Å)  x (Å)   y (Å)   z (Å)
F1    0.098      0.005      -0.108     -3.896  3.241   -0.136
C2    0.993      2.015      -0.561     -3.026  2.952   -1.170
C3    0.021      0.081      -0.001     -1.996  1.945   -0.747
C4    -0.017     0.034      -0.005     -2.063  1.306   0.486
C5    0.000      -0.019     -0.009     -1.099  0.369   0.843
C6    -0.012     0.012      0.030      -0.052  0.047   -0.022
C7    0.035      -0.005     -0.006     0.973   -0.946  0.361
C8    0.008      -0.008     -0.002     0.623   -2.103  1.062
C9    -0.008     -0.013     0.026      1.582   -3.043  1.422
C10   -0.015     -0.011     -0.009     2.899   -2.810  1.073
F11   0.006      -0.003     0.006      3.831   -3.715  1.416
C12   -0.014     0.035      -0.017     3.288   -1.679  0.381
C13   0.003      -0.013     0.007      2.316   -0.750  0.028
C14   -0.006     0.003      -0.036     0.005   0.694   -1.259
C15   -0.004     0.004      -0.005     -0.953  1.630   -1.616
H16   -1.131     -2.240     0.703      -2.506  3.979   -1.505
H17   0.040      0.108      -0.013     -3.622  2.571   -2.001
H18   0.001      -0.003     0.001      -2.861  1.553   1.171
H19   0.004      0.007      -0.005     -1.151  -0.101  1.816
H20   -0.001     -0.002     0.000      -0.413  -2.284  1.310
H21   0.001      0.016      -0.012     1.320   -3.945  1.955
H22   0.001      -0.002     0.004      4.329   -1.531  0.135
H23   0.000      -0.010     0.006      2.610   0.150   -0.494
H24   -0.007     0.001      0.008      0.796   0.447   -1.956
H25   0.004      0.006      0.003      -0.891  2.116   -2.582